# Tautomeric equilibria, computed (isolated molecules, 298.15 K, ±0.5 kcal/mol)

| tautomer A | tautomer B | ΔH (A to B) (kcal/mol) | ΔG (A to B) (kcal/mol) | B at equilibrium (%) |
| --- | --- | --- | --- | --- |
| CC(=O)N1CC2CCOC21 | C=C(O)N1CC2CCOC21 | 23.0 | 24.0 | <1 |
| CC(=O)N1CCC1 | C=C(O)N1CCC1 | 22.6 | 23.7 | <1 |
| CC(=O)N1CCCNC1(CO)C(F)F | C=C(O)N1CCCNC1(CO)C(F)F | 23.0 | 23.1 | <1 |